# Geometry (calculated, isolated molecules, Å, at the energy minimum)

22
C8H7N5O2
H 3.4614 -2.0481 -0.5508
H -0.8965 -2.9626 -0.8529
N 1.5075 1.1436 -1.4252
H 2.5880 -1.4061 -1.9735
N 0.9937 0.2258 -0.5319
C -1.2867 -1.1148 1.4358
C 1.8202 -0.8301 -0.0684
H -1.5622 -1.2025 2.4782
C 2.9566 -1.1869 -0.9740
O -0.8828 -2.0599 -0.5265
C -0.1805 0.7042 -0.0180
O 1.5784 -1.3452 0.9892
C -1.1736 0.2314 0.8492
H 3.6434 -0.3481 -1.0595
H -3.0405 3.0778 0.6581
N 0.7344 2.1553 -1.4970
C -2.1864 1.1499 1.0946
H -2.9932 0.8833 1.7633
C -2.2234 2.3997 0.4517
N -1.2023 -2.2315 0.8220
N -1.3248 2.8136 -0.4313
C -0.3307 1.9512 -0.6330
SMILES: CC(=O)n1nnc2nccc(/C=N\O)c21